Computed reaction enthalpies from bond strengths (isolated molecules, 298.15 K, bond dissociation enthalpies in kJ/mol, ±1.9 kJ/mol):

CC(C)(O)CC#N + ammonia, N -> CC(C)(N)O + acetonitrile, CC#N
Broken: C-C in CC(C)(O)CC#N 337.4, N-H in ammonia, N 448.6
Formed: C-N in CC(C)(N)O 369.0, C-H in acetonitrile, CC#N 403.1
ΔH = 786.0 - 772.1 = 13.9 kJ/mol

CC(C)(O)CC=O + methane, C -> acetaldehyde, CC=O + tert-butanol, CC(C)(C)O
Broken: C-C in CC(C)(O)CC=O 358.5, C-H in methane, C 438.0
Formed: C-C in acetaldehyde, CC=O 353.0, C-H in tert-butanol, CC(C)(C)O 428.8
ΔH = 796.5 - 781.8 = 14.7 kJ/mol